Bond dissociation enthalpies, calculated (gas phase, 298.15 K, some bonds left out, machine-learned potential, ±2 kJ/mol)

CC(=O)NCNC(=O)CON=O:

bond,radicals formed,bond dissociation enthalpy (kJ/mol)
N-H,CC(=O)NC[N]C(=O)CON=O + [H],473
N-H,CC(=O)[N]CNC(=O)CON=O + [H],462
C-N,CC(=O)NC[NH] + O=[C]CON=O,425
C-N,C[C]=O + [NH]CNC(=O)CON=O,413
C-H,[CH2]C(=O)NCNC(=O)CON=O + [H],411
C-H,CC(=O)N[CH]NC(=O)CON=O + [H],407
C-N,[CH2]NC(C)=O + [NH]C(=O)CON=O,404
C-N,CC([NH])=O + [CH2]NC(=O)CON=O,389
C-C,[CH3] + O=[C]NCNC(=O)CON=O,375
C-C,CC(=O)NCN[C]=O + [CH2]ON=O,358
C-O,[CH2]C(=O)NCNC(C)=O + [O]N=O,230
N-O,CC(=O)NCNC(=O)C[O] + [N]=O,169

COC(=O)c1cccc(NC(=O)CO)c1:

bond,radicals formed,bond dissociation enthalpy (kJ/mol)
C-H,COC(=O)c1[c]c(NC(=O)CO)ccc1 + [H],479
C-H,COC(=O)c1[c]ccc(NC(=O)CO)c1 + [H],479
C-H,COC(=O)c1cc[c]c(NC(=O)CO)c1 + [H],475
C-H,COC(=O)c1c[c]cc(NC(=O)CO)c1 + [H],472
C-N,COC(=O)c1c[c]ccc1 + [NH]C(=O)CO,466
C-C,CO[C]=O + O=C(CO)Nc1c[c]ccc1,452
O-H,COC(=O)c1cccc(NC(=O)C[O])c1 + [H],440
C-O,C[O] + O=[C]c1cccc(NC(=O)CO)c1,421
C-H,[CH2]OC(=O)c1cccc(NC(=O)CO)c1 + [H],416
N-H,COC(=O)c1cccc([N]C(=O)CO)c1 + [H],407
C-O,[CH2]C(=O)Nc1cccc(C(=O)OC)c1 + [OH],383
C-O,[CH3] + [O]C(=O)c1cccc(NC(=O)CO)c1,367
C-N,COC(=O)c1cccc([NH])c1 + O=[C]CO,362
C-C,COC(=O)c1cccc(N[C]=O)c1 + [CH2]O,358
C-H,COC(=O)c1cccc(NC(=O)[CH]O)c1 + [H],352